Calculated conformers of Oc1nnc(CCOCOc2cccc3cccnc23)o1 (gas phase, atoms numbered as in the SMILES, hydrogens last, from a machine-learned potential, ±0.1 kcal/mol):

conformer: shape | energy above the lowest (kcal/mol)
- 1: H22-O1-C2-N3 0°; N4-C5-C6-C7 110°; C5-C6-C7-O8 -172°; C6-C7-O8-C9 165°; C7-O8-C9-O10 -66° | 0.00
- 2: H22-O1-C2-N3 0°; N4-C5-C6-C7 -105°; C5-C6-C7-O8 -74°; C6-C7-O8-C9 105°; C7-O8-C9-O10 67° | 0.86
- 3: H22-O1-C2-N3 0°; N4-C5-C6-C7 115°; C5-C6-C7-O8 -51°; C6-C7-O8-C9 -62°; C7-O8-C9-O10 -54° | 1.13
- 4: H22-O1-C2-N3 0°; N4-C5-C6-C7 -126°; C5-C6-C7-O8 58°; C6-C7-O8-C9 171°; C7-O8-C9-O10 -70° | 1.19
- 5: H22-O1-C2-N3 0°; N4-C5-C6-C7 -119°; C5-C6-C7-O8 51°; C6-C7-O8-C9 60°; C7-O8-C9-O10 62° | 1.66